## Bond dissociation enthalpy by substituent (calculated, gas phase, 298.15 K, machine-learned potential, ±0.5 kcal/mol)

substituent	molecule	product	bond dissociation enthalpy (kcal/mol)
hydroxy	Oc1nc(Cl)c[nH]1	OC1=NC(Cl)=C[N]1 + [H]	84.9
bromo	Clc1c[nH]c(Br)n1	ClC1=C[N]C(Br)=N1 + [H]	89.8
tert-butyl	CC(C)(C)c1nc(Cl)c[nH]1	CC(C)(C)C1=NC(Cl)=C[N]1 + [H]	89.9
ethyl	CCc1nc(Cl)c[nH]1	CCC1=NC(Cl)=C[N]1 + [H]	89.9
trifluoromethyl	FC(F)(F)c1nc(Cl)c[nH]1	FC(F)(F)C1=NC(Cl)=C[N]1 + [H]	95.2

substituent	molecule	product	bond dissociation enthalpy (kcal/mol)
phenyl	CC(=O)OCOC(=O)C(N)c1ccccc1	CC(=O)OCOC(=O)C([NH])c1ccccc1 + [H]	101.8
acetyl	CC(=O)OCOC(=O)C(N)C(C)=O	CC(=O)OCOC(=O)C([NH])C(C)=O + [H]	103.2
methoxycarbonyl	COC(=O)C(N)C(=O)OCOC(C)=O	COC(=O)C([NH])C(=O)OCOC(C)=O + [H]	103.7
methylsulfonyl	CC(=O)OCOC(=O)C(N)S(C)(=O)=O	CC(=O)OCOC(=O)C([NH])S(C)(=O)=O + [H]	104.3
carboxy	CC(=O)OCOC(=O)C(N)C(=O)O	CC(=O)OCOC(=O)C([NH])C(=O)O + [H]	105.4